# Calculated geometry and vibrations (isolated molecules, Å, at the energy minimum)

## C#C/C=C\C(=O)CCC, C8H10O

Vibrational wavenumbers, cm⁻¹: 43, 87, 100, 110, 166, 242, 252, 272, 353, 398, 414, 551, 590, 648, 650, 737, 743, 793, 830, 892, 918, 953, 1005, 1069, 1114, 1130, 1181, 1258, 1258, 1331, 1341, 1408, 1420, 1431, 1451, 1497, 1509, 1516, 1641, 1724, 2154, 3031, 3033, 3059, 3064, 3090, 3113, 3117, 3162, 3191, 3458
Zero-point energy: 409.7 kJ/mol
Entropy at 298.15 K (vibrations below 60 cm^-1 counted as 60): 414.5 J/(mol K)
Rotational constants (GHz): 2.001, 1.148, 0.739

19
C#C/C=C\C(=O)CCC
H -2.0629 0.7060 1.2900
C -1.7016 0.8508 0.2719
H -2.3324 0.3975 -1.7510
H -0.3457 -0.8380 0.2920
C 2.6859 -0.5798 0.3780
H 3.7354 -0.7731 0.5639
H 2.6819 0.8595 1.8863
C -0.3157 0.2449 0.1421
O 0.3619 1.6973 1.9056
C 1.7239 -2.0792 -1.5541
C -2.6732 0.2401 -0.7272
C 2.0859 0.3556 1.1370
H 1.3565 -2.6946 -2.3377
C 2.1167 -1.3678 -0.6606
H -1.6367 1.9291 0.1269
C 0.6780 0.8281 1.1139
H -3.6641 0.6814 -0.6341
H -2.7704 -0.8352 -0.5728
H 0.0767 0.3773 -0.8700

## COOCC(=O)CNC(C)=O, C6H11NO4

Vibrational wavenumbers, cm⁻¹: 25, 39, 51, 58, 76, 106, 136, 192, 206, 255, 278, 307, 400, 434, 446, 489, 567, 605, 641, 653, 794, 828, 868, 994, 1011, 1056, 1062, 1069, 1112, 1156, 1187, 1203, 1214, 1245, 1272, 1299, 1367, 1390, 1412, 1446, 1456, 1474, 1480, 1484, 1497, 1525, 1551, 1739, 1780, 3035, 3041, 3056, 3060, 3086, 3115, 3116, 3141, 3150, 3155, 3628
Zero-point energy: 463.7 kJ/mol
Entropy at 298.15 K (vibrations below 60 cm^-1 counted as 60): 483.3 J/(mol K)
Rotational constants (GHz): 1.683, 0.579, 0.459

22
COOCC(=O)CNC(C)=O
C -2.0390 3.0327 -1.3292
H 0.9201 -1.2995 3.6323
C -1.7237 1.7112 -0.6761
O 1.1733 -2.3441 0.6104
N -0.5614 1.1267 -1.0555
H -1.2030 3.4373 -1.8948
O -2.4721 1.1853 0.1313
H -2.8870 2.8949 -1.9969
H -0.1579 -0.0597 0.6216
C 1.8504 -1.7557 -0.4696
H -2.3340 3.7373 -0.5565
O 1.8853 0.2939 -1.6571
C 0.6260 -1.8827 2.7634
H -0.8019 -0.9391 -0.7390
C 1.2579 -0.4348 -0.9217
H -0.3954 -1.6366 2.4730
O 1.5433 -1.5090 1.7550
H 0.0916 1.5885 -1.6654
H 1.7495 -2.4704 -1.2884
H 0.7097 -2.9464 2.9810
C -0.1408 -0.1113 -0.4681
H 2.9093 -1.6185 -0.2497

## CS(=O)(=O)COC(=O)CC#N, C5H7NO4S

Vibrational wavenumbers, cm⁻¹: 32, 52, 61, 74, 138, 199, 224, 237, 302, 328, 344, 354, 436, 456, 494, 522, 598, 694, 715, 793, 837, 947, 958, 977, 978, 1015, 1085, 1178, 1220, 1252, 1282, 1327, 1336, 1360, 1393, 1453, 1455, 1464, 1467, 1840, 2309, 3059, 3078, 3093, 3145, 3166, 3174, 3176
Zero-point energy: 335.4 kJ/mol
Entropy at 298.15 K (vibrations below 60 cm^-1 counted as 60): 453.4 J/(mol K)
Rotational constants (GHz): 1.587, 0.726, 0.581

18
CS(=O)(=O)COC(=O)CC#N
N -0.9203 -2.5364 1.4535
S 1.5455 0.4494 -1.0259
H 0.9544 2.0242 0.6694
H -3.1211 -0.2883 1.2537
O -0.5423 0.6465 0.5238
O 2.5490 1.3244 -1.5505
O -2.0895 1.1240 -1.0569
C -2.4853 -0.6896 0.4640
H 2.9150 -1.2634 -0.3192
C -1.6231 -1.7283 1.0208
C -1.7039 0.4584 -0.1448
O 0.7498 -0.3704 -1.8889
C 0.4107 1.4861 -0.1006
H 2.8194 0.0277 0.9099
H -3.1282 -1.1013 -0.3090
H 1.4608 -1.1407 0.7088
H -0.0440 2.1625 -0.8221
C 2.2531 -0.5846 0.2137